## Bonds broken and formed (calculated, gas phase, 298.15 K, bond dissociation enthalpies in kJ/mol, ±2 kJ/mol)

C#CC(F)(F)c1cccc(O)c1 + hydrogen sulfide, S -> Oc1cccc(C(F)(F)S)c1 + acetylene, C#C; broken C-C in C#CC(F)(F)c1cccc(O)c1 477.2, S-H in hydrogen sulfide, S 380.5; formed C-S in Oc1cccc(C(F)(F)S)c1 286.6, C-H in acetylene, C#C 557.2; ΔH 857.7 - 843.8 = 13.9 kJ/mol